# Vibrations (computed, isolated molecules, harmonic)

## CN([C@H]1C[C@H]1N)[C@@H]1[C@](F)(Cl)[C@@]1(C=O)NC(=O)Nc1cncnc1, C13H16ClFN6O2

Harmonic vibrations (cm^-1): 16, 26, 33, 40, 64, 77, 87, 108, 121, 132, 155, 178, 192, 198, 219, 237, 242, 256, 266, 277, 314, 337, 350, 377, 388, 415, 421, 441, 471, 492, 507, 538, 561, 613, 628, 636, 642, 674, 712, 739, 760, 771, 790, 832, 840, 867, 887, 896, 916, 939, 977, 993, 998, 1019, 1024, 1031, 1035, 1053, 1056, 1072, 1091, 1129, 1134, 1142, 1152, 1154, 1179, 1201, 1212, 1215, 1254, 1274, 1288, 1301, 1310, 1313, 1342, 1376, 1390, 1417, 1432, 1440, 1453, 1466, 1470, 1481, 1498, 1508, 1513, 1579, 1624, 1636, 1647, 1754, 1784, 2986, 3038, 3052, 3076, 3102, 3144, 3150, 3154, 3177, 3199, 3238, 3253, 3501, 3506, 3588, 3593
Zero-point energy: 188.5 kcal/mol
Entropy at 298.15 K (vibrations below 60 cm^-1 counted as 60): 648.2 J/(mol K)
Rotational constants (GHz): 0.384, 0.150, 0.129

## CN(C1C[C@H]2CCC[C@@H]2C1)[C@H]1C[C@H]2CCN[C@H]21, C15H26N2

Harmonic vibrations (cm^-1): 32, 38, 66, 78, 100, 120, 158, 207, 235, 254, 262, 290, 308, 335, 363, 374, 439, 491, 524, 561, 561, 585, 625, 644, 653, 720, 761, 766, 799, 833, 839, 866, 878, 891, 902, 920, 939, 951, 966, 970, 978, 982, 998, 1008, 1016, 1034, 1056, 1073, 1087, 1098, 1115, 1133, 1139, 1144, 1150, 1159, 1170, 1179, 1197, 1204, 1212, 1227, 1244, 1252, 1256, 1264, 1268, 1276, 1278, 1282, 1297, 1303, 1317, 1320, 1324, 1326, 1335, 1337, 1349, 1366, 1368, 1389, 1397, 1409, 1418, 1457, 1463, 1484, 1486, 1488, 1491, 1502, 1503, 1505, 1519, 1522, 1537, 2930, 2960, 2972, 2987, 2994, 3038, 3039, 3041, 3051, 3052, 3056, 3061, 3063, 3063, 3080, 3088, 3090, 3098, 3101, 3104, 3105, 3108, 3115, 3126, 3132, 3536
Zero-point energy: 248.7 kcal/mol
Entropy at 298.15 K (vibrations below 60 cm^-1 counted as 60): 520.4 J/(mol K)
Rotational constants (GHz): 1.344, 0.221, 0.211

## CN(C1C[C@H]2CCC[C@@H]2C1)[C@H]1C[C@@H]2CCN[C@@H]21, C15H26N2

Harmonic vibrations (cm^-1): 28, 42, 59, 83, 100, 134, 169, 197, 224, 240, 265, 288, 312, 342, 353, 398, 444, 485, 503, 549, 582, 590, 621, 652, 658, 749, 766, 795, 821, 825, 833, 853, 874, 879, 901, 912, 946, 951, 957, 965, 968, 971, 987, 998, 1025, 1042, 1064, 1073, 1084, 1099, 1108, 1122, 1127, 1140, 1145, 1150, 1155, 1162, 1191, 1196, 1211, 1228, 1243, 1253, 1258, 1258, 1267, 1271, 1277, 1281, 1290, 1298, 1313, 1317, 1321, 1325, 1332, 1335, 1345, 1366, 1370, 1396, 1401, 1407, 1411, 1455, 1458, 1477, 1491, 1492, 1492, 1498, 1502, 1506, 1514, 1519, 1523, 2944, 2971, 2972, 2986, 3039, 3040, 3042, 3043, 3045, 3050, 3055, 3062, 3066, 3086, 3089, 3093, 3098, 3099, 3100, 3110, 3114, 3114, 3116, 3121, 3131, 3508
Zero-point energy: 248.7 kcal/mol
Entropy at 298.15 K (vibrations below 60 cm^-1 counted as 60): 520.5 J/(mol K)
Rotational constants (GHz): 1.364, 0.204, 0.201

## CN(C1C[C@H]2CCC[C@@H]2C1)[C@@H]1C[C@@H]2CCN[C@H]21, C15H26N2

Harmonic vibrations (cm^-1): 32, 42, 55, 100, 114, 120, 156, 174, 208, 227, 256, 302, 317, 328, 357, 368, 438, 484, 501, 541, 550, 584, 611, 630, 645, 660, 766, 780, 808, 832, 838, 855, 878, 891, 902, 911, 948, 950, 959, 965, 970, 995, 998, 1008, 1036, 1053, 1064, 1077, 1097, 1105, 1114, 1130, 1139, 1143, 1145, 1151, 1157, 1184, 1200, 1208, 1210, 1227, 1237, 1244, 1254, 1261, 1266, 1275, 1281, 1282, 1294, 1297, 1307, 1317, 1320, 1326, 1330, 1341, 1366, 1370, 1396, 1407, 1410, 1414, 1430, 1445, 1458, 1484, 1491, 1495, 1501, 1503, 1503, 1505, 1518, 1519, 1523, 2948, 2957, 2964, 2973, 2987, 3022, 3037, 3039, 3040, 3047, 3055, 3059, 3062, 3064, 3070, 3077, 3088, 3089, 3096, 3100, 3108, 3114, 3117, 3127, 3139, 3535
Zero-point energy: 248.4 kcal/mol
Entropy at 298.15 K (vibrations below 60 cm^-1 counted as 60): 522.9 J/(mol K)
Rotational constants (GHz): 1.603, 0.186, 0.184

## CN(C1C[C@H]2CCC[C@@H]2C1)[C@@H]1C[C@@H]2CCN[C@@H]21, C15H26N2

Harmonic vibrations (cm^-1): 34, 40, 64, 72, 101, 143, 162, 188, 218, 262, 262, 303, 313, 339, 366, 378, 452, 480, 500, 562, 568, 589, 626, 643, 662, 722, 763, 766, 797, 832, 840, 867, 878, 894, 902, 921, 939, 952, 965, 969, 975, 980, 999, 1008, 1018, 1028, 1064, 1070, 1089, 1098, 1113, 1134, 1138, 1144, 1151, 1158, 1165, 1180, 1199, 1207, 1209, 1229, 1234, 1254, 1259, 1264, 1270, 1276, 1280, 1282, 1296, 1301, 1317, 1320, 1323, 1326, 1332, 1336, 1350, 1366, 1369, 1389, 1396, 1407, 1413, 1455, 1468, 1484, 1486, 1489, 1491, 1501, 1505, 1506, 1519, 1525, 1537, 2926, 2963, 2973, 2987, 2993, 3037, 3040, 3041, 3052, 3054, 3060, 3063, 3066, 3074, 3079, 3080, 3090, 3095, 3100, 3104, 3108, 3108, 3115, 3125, 3131, 3531
Zero-point energy: 248.8 kcal/mol
Entropy at 298.15 K (vibrations below 60 cm^-1 counted as 60): 520.2 J/(mol K)
Rotational constants (GHz): 1.413, 0.211, 0.207

## CN([C@H]1CC[C@@H]1C(N)=O)[C@@H]1C[C@@H]2CO[C@H]3CCN[C@@H]3[C@@H]2O1, C15H25N3O3

Harmonic vibrations (cm^-1): 24, 36, 57, 76, 79, 108, 113, 152, 176, 200, 203, 228, 242, 274, 286, 298, 314, 322, 361, 368, 397, 400, 422, 467, 478, 513, 524, 571, 584, 596, 641, 676, 710, 734, 742, 747, 795, 815, 825, 840, 861, 888, 933, 941, 948, 951, 971, 976, 1003, 1014, 1025, 1032, 1035, 1047, 1065, 1075, 1084, 1096, 1106, 1111, 1121, 1131, 1138, 1158, 1162, 1168, 1197, 1208, 1225, 1234, 1238, 1243, 1253, 1258, 1264, 1267, 1270, 1288, 1298, 1300, 1303, 1315, 1331, 1341, 1350, 1357, 1365, 1370, 1380, 1392, 1402, 1410, 1418, 1428, 1433, 1462, 1488, 1491, 1492, 1499, 1505, 1506, 1510, 1513, 1519, 1631, 1745, 2870, 2904, 2945, 2986, 2996, 2998, 3006, 3056, 3065, 3066, 3067, 3076, 3082, 3101, 3103, 3112, 3112, 3120, 3129, 3131, 3147, 3148, 3507, 3590, 3720
Zero-point energy: 254.4 kcal/mol
Entropy at 298.15 K (vibrations below 60 cm^-1 counted as 60): 583.1 J/(mol K)
Rotational constants (GHz): 0.451, 0.293, 0.216